Reaction enthalpies from bond strengths (computed, gas phase, 298.15 K, bond dissociation enthalpies in kcal/mol, machine-learned potential, ±0.5 kcal/mol)

CC#CCC(C)Cl + Cl → CC#CCl + CC(C)Cl
Broken: C-C in CC#CCC(C)Cl 124.2, Cl-H in Cl 103.0
Formed: C-Cl in CC#CCl 109.7, C-H in CC(C)Cl 101.6
ΔH = 227.2 - 211.3 = 15.9 kcal/mol